Electron affinities of radicals (computed, gas phase, 298.15 K, ±2 kJ/mol):

radical: anion | electron affinity (kJ/mol)
C1CC2CSOC2C[N]1: C1CC2CSOC2C[N-]1 | 119.2
[O]c1ccccc1Cl: [O-]c1ccccc1Cl | 248.1